Bonds broken and formed (computed, gas phase, 298.15 K, bond dissociation enthalpies in kJ/mol, machine-learned potential, ±2 kJ/mol):

N#Cc1ccc(C(O)C(=O)CS)cc1 + hydrogen sulfide (S) → SCS + N#Cc1ccc(C(O)C=O)cc1; broken C-C in N#Cc1ccc(C(O)C(=O)CS)cc1 337.1, S-H in hydrogen sulfide (S) 380.5; formed C-S in SCS 282.0, C-H in N#Cc1ccc(C(O)C=O)cc1 386.9; ΔH 717.6 - 668.9 = 48.7 kJ/mol

NC(=O)C(O)C(=O)CC1CCC1 + hydrogen fluoride (F) → O=C(F)CC1CCC1 + NC(=O)CO; broken C-C in NC(=O)C(O)C(=O)CC1CCC1 303.8, F-H in hydrogen fluoride (F) 570.3; formed C-F in O=C(F)CC1CCC1 509.7, C-H in NC(=O)CO 355.3; ΔH 874.1 - 865.0 = 9.1 kJ/mol